## Electron affinities of radicals, calculated (gas phase, 298.15 K, from a machine-learned potential, ±1.9 kJ/mol)

radical: anion, electron affinity (kJ/mol)
[O]B(O)c1cc[nH]n1: [O-]B(O)c1cc[nH]n1, 293
OB(O)C1=N[N]C=C1: OB(O)c1cc[n-]n1, 324
[O]B(O)c1ccn[nH]1: [O-]B(O)c1ccn[nH]1, 356
OB(O)C1=CC=N[N]1: OB(O)c1ccn[n-]1, 324
[O]CCc1cc[nH]n1: [O-]CCc1cc[nH]n1, 189
OCCC1=N[N]C=C1: OCCc1cc[n-]n1, 309